Computed electron affinities of radicals (isolated molecules, 298.15 K, ±0.5 kcal/mol):

radical: anion; electron affinity (kcal/mol)
CC#CC(N)C[NH]: CC#CC(N)C[NH-]; 25.2
CC#CC([NH])CN: CC#CC([NH-])CN; 28.3
[CH2]C(=O)OC(C)(C)CCC: [CH2-]C(=O)OC(C)(C)CCC; 41.4
C=C[O]: C=C[O-]; 42.1
COC(=O)[C]1CCN(C=O)C(=O)C1: COC(=O)[C-]1CCN(C=O)C(=O)C1; 47.8
CSC=C[S]: CSC=C[S-]; 50.2
COC(=O)C1[CH]C(=O)N(C=O)CC1: COC(=O)C1[CH-]C(=O)N(C=O)CC1; 55.8
CS[N]C(=O)NCCl: CS[N-]C(=O)NCCl; 56.8
[C]#Cc1oc(C(=O)O)cc1Br: [C-]#Cc1oc(C(=O)O)cc1Br; 88.1
C#Cc1oc(C([O])=O)cc1Br: C#Cc1oc(C(=O)[O-])cc1Br; 94.1